Computed electron affinities of radicals (gas phase, 298.15 K, from a machine-learned potential, ±0.5 kcal/mol)

radical: anion | electron affinity (kcal/mol)
CC(=O)O[CH]S(=O)(=O)NCN: CC(=O)O[CH-]S(=O)(=O)NCN | 51.6
[CH2]C(=O)OCS(=O)(=O)NCN: [CH2-]C(=O)OCS(=O)(=O)NCN | 64.6
C1=N[N]C(c2ccccc2)=C1: c1ccc(-c2ccn[n-]2)cc1 | 68.0
CC(=O)OCS(=O)(=O)[N]CN: CC(=O)OCS(=O)(=O)[N-]CN | 79.9